Geometry, calculated (gas phase, Å, at the energy minimum):

20
C7H10F2S
H 1.4462 0.6292 0.8120
H -0.3860 -0.5316 2.0224
H 1.9766 -1.6717 -2.0007
F 3.0655 -0.4165 -0.8995
C 0.7435 -0.1100 -1.0948
C -1.1596 -1.3577 0.1837
C 0.5098 0.5389 0.2645
H -1.7368 1.5070 1.9431
C -0.6419 -0.1971 1.0187
H 0.9637 0.6336 -1.8619
C 1.8951 -1.0902 -1.0847
H 0.0893 2.6610 0.7710
H -2.2355 -1.4920 0.2834
H -0.6559 -2.2879 0.4342
C -1.4902 1.0958 0.9671
F 1.7808 -1.9590 -0.0430
C -0.3464 1.8263 0.2268
H -0.6025 2.1547 -0.7795
H -2.4043 0.9937 0.3847
S -0.8114 -0.9262 -1.5475

Structure: FC(F)[C@H]1SC[C@@H]2CC[C@@H]21

25
C8H14F2S
C 0.6914 1.5440 -1.0593
H 1.4310 1.7824 -0.2919
H 2.6690 -1.4781 -0.0458
H -1.8821 -1.3799 0.2458
H -0.4347 -0.2021 -1.6767
H 1.1537 1.7669 -2.0250
H 1.2564 -0.4812 -1.3779
C 2.1213 -1.9000 0.7960
C -0.5027 2.4748 -0.9076
H -1.1990 2.3421 -1.7383
F 2.5413 -3.1856 0.9539
C -2.2385 0.7211 0.2966
C 0.3823 0.0477 -0.9923
H -3.1956 0.7395 0.8160
H 0.3479 -2.5309 -0.1618
H 0.5258 0.2116 1.1385
C 0.6256 -1.8661 0.6592
H -2.4594 0.6912 -0.7712
C -1.4388 -0.5029 0.7300
C 0.0592 -0.4661 0.4207
H 0.2198 -2.2914 1.5792
H -1.5574 -0.6468 1.8056
F 2.5069 -1.2198 1.9113
H -0.1688 3.5122 -0.9272
S -1.4545 2.3173 0.6222

Structure: FC(F)C[C@H]1CCCSCC1

33
C11H18F2OS
H 1.4424 0.5607 -0.9346
C -1.6786 0.3481 0.0271
H -0.0143 1.4154 2.8543
H 1.0344 -2.4095 -1.2539
C 1.4021 -0.4254 -0.4673
H 3.3244 -1.7052 -2.1803
C 3.6803 -0.9808 -1.4495
H 1.0183 -1.1352 -2.4626
C -2.7109 1.4542 -0.1072
C -0.4563 0.7823 0.8342
H 1.3878 0.0645 1.6181
H -1.1552 -1.9566 -0.5167
H -1.2244 -1.8277 -2.2708
C -0.8114 -1.3679 -1.3725
C 2.8411 -0.8714 -0.2073
O -1.3533 -0.0625 -1.2910
C 0.7080 -1.3812 -1.4457
F 4.9531 -1.3295 -1.1134
C 0.6639 -0.2621 0.8663
H -2.2547 2.3086 -0.6092
H -0.0577 1.6892 0.3687
H -4.0127 2.6738 1.1168
H -2.1449 -0.5017 0.5509
F 3.7535 0.2281 -2.0739
C -3.2791 1.8787 1.2378
S -2.0136 2.5332 2.3455
H 3.3459 -0.1628 0.4516
H -3.7778 1.0385 1.7256
H 2.8497 -1.8471 0.2845
H -1.3421 0.2637 2.7415
H 0.2809 -1.2270 1.2168
C -0.8823 1.1311 2.2596
H -3.5165 1.0832 -0.7435

Structure: FC(F)C[C@H]1CCO[C@@H]2CCSC[C@H]2C1

25
C8H11F5O
H -2.6881 1.5226 -1.2646
H 3.3161 -1.9731 -0.5650
F -1.3789 -0.7670 1.7271
F 1.1746 -3.1741 0.1642
C -2.2154 -0.1345 0.8950
F 2.6342 -2.8601 1.7634
H -2.0079 1.8076 1.7382
H -2.7085 3.0724 -0.3018
H 1.0548 -1.6810 1.4684
H 3.1972 -0.6449 0.5991
O 0.9305 0.3002 -0.2094
C 2.6227 -1.3362 -0.0161
C -1.8946 1.3165 0.7832
F -2.1751 -0.7826 -0.2760
C -0.8309 1.8717 -0.1235
H -0.6048 0.3111 -1.5847
H -0.3014 2.7110 0.3049
H 0.5489 1.6441 -1.7263
H 1.1254 -1.2438 -1.5627
F -3.4505 -0.3049 1.3897
C 0.0106 1.0093 -1.0124
C -2.2824 2.0920 -0.4414
C 1.8089 -2.2137 0.8951
H 2.3661 0.0187 -1.6692
C 1.7485 -0.5613 -0.9750

Structure: FC(F)CCOC[C@H]1C[C@H]1C(F)(F)F

25
C8H11F5O
H -0.3734 0.7466 -2.4717
F -0.1585 -1.0154 3.7687
H -1.7162 -0.0112 -0.6724
H -0.6824 0.8072 2.1094
F 1.6459 -0.7160 -3.1264
F -0.2995 -3.0341 3.0276
O 0.1472 0.8543 -0.4780
F 3.5756 0.1834 -2.6238
H -2.5219 -0.6550 2.8980
C 1.6462 1.4454 -2.2067
C 0.1955 1.3846 -1.7871
H -3.0360 -0.9814 1.1777
H -0.2479 2.3856 -1.8079
F 1.2764 -1.7448 2.3351
C 2.2811 0.0822 -2.2206
H -0.7724 -1.9134 0.6648
C -2.2374 -0.7369 1.8612
C -1.1325 0.1545 1.3753
H -1.7071 1.6466 -0.0471
C -0.8859 -1.3122 1.5551
H 2.2603 -0.4248 -1.2595
C -0.0187 -1.7732 2.6723
H 2.2070 2.0736 -1.5161
C -1.1767 0.6874 -0.0195
H 1.7313 1.8673 -3.2081

Structure: FC(F)CCOC[C@H]1C[C@@H]1C(F)(F)F

19
C6H8F2N2O
F -2.0646 -2.8276 -0.8366
N 1.9178 0.9841 2.2686
H 3.0931 0.0109 0.7327
C -0.5751 0.5009 -1.4177
C 2.1545 0.4417 1.0213
H -2.5538 -0.3248 -1.3224
H 0.2092 1.9117 3.1468
H -0.8985 1.4963 -1.1218
H -1.6178 -0.5054 0.1660
H -0.4792 0.4541 -2.4992
C -1.1800 -1.9264 -1.3449
C 0.6488 1.4431 2.2849
C -1.5623 -0.5375 -0.9206
C 0.9731 0.6211 0.3514
O 0.7438 0.2521 -0.9268
N 0.0414 1.2375 1.1327
F -1.2431 -2.0361 -2.7033
H 2.5725 1.0288 3.0267
H -0.1797 -2.2245 -1.0378

Structure: FC(F)CCOc1c[nH]cn1